Bonds broken and formed, calculated (isolated molecules, 298.15 K, bond dissociation enthalpies in kJ/mol, ±2 kJ/mol):

O=C(C=CO)CC1CO1 + CCl -> CCC1CO1 + O=C(Cl)C=CO
Broken: C-C in O=C(C=CO)CC1CO1 356.9, C-Cl in CCl 349.7
Formed: C-C in CCC1CO1 366.9, C-Cl in O=C(Cl)C=CO 359.7
ΔH = 706.6 - 726.6 = -20.0 kJ/mol

O=C(O)C=CC(=O)O + S -> O=C(O)C=CS + O=CO
Broken: C-C in O=C(O)C=CC(=O)O 433.9, S-H in S 380.5
Formed: C-S in O=C(O)C=CS 380.3, C-H in O=CO 411.6
ΔH = 814.4 - 791.9 = 22.5 kJ/mol

C=CC(=O)OCB(O)O + CCl -> COCB(O)O + C=CC(=O)Cl
Broken: O-C in C=CC(=O)OCB(O)O 407.2, C-Cl in CCl 349.7
Formed: O-C in COCB(O)O 342.2, C-Cl in C=CC(=O)Cl 349.8
ΔH = 756.9 - 692.0 = 64.9 kJ/mol

C=CC(=O)OCBr + F -> C=CF + O=COCBr
Broken: C-C in C=CC(=O)OCBr 441.4, F-H in F 570.3
Formed: C-F in C=CF 519.4, C-H in O=COCBr 409.7
ΔH = 1011.7 - 929.1 = 82.6 kJ/mol

C=CC(=O)OCC + Br -> C=CC(=O)Br + CCO
Broken: C-O in C=CC(=O)OCC 418.1, Br-H in Br 364.7
Formed: C-Br in C=CC(=O)Br 287.2, O-H in CCO 438.5
ΔH = 782.8 - 725.7 = 57.1 kJ/mol

C=CC(=O)OCC(=C)C + F -> CF + C=CCOC(=O)C=C
Broken: C-C in C=CC(=O)OCC(=C)C 424.4, F-H in F 570.3
Formed: C-F in CF 461.5, C-H in C=CCOC(=O)C=C 458.8
ΔH = 994.7 - 920.3 = 74.4 kJ/mol